# Acidities (computed, isolated molecules, 298.15 K, ±0.02 eV)

## C1CCC2CSCC2NC1

ion formed         atom  deprotonation enthalpy (eV)
C1CCC2CSCC2[N-]C1  N     16.487

## C1CCC2NC2CC1

ion formed       atom  deprotonation enthalpy (eV)
C1CCC2[N-]C2CC1  N     16.752